Bond dissociation enthalpy by substituent (computed, gas phase, 298.15 K, from a machine-learned potential, ±0.5 kcal/mol)

substituent	molecule	product	bond dissociation enthalpy (kcal/mol)
methoxy	COCCCC(C)=O	COCC[CH]C(C)=O + [H]	92.5
chloro	CC(=O)CCCCl	CC(=O)[CH]CCCl + [H]	93.1
isopropyl	CC(=O)CCCC(C)C	CC(=O)[CH]CCC(C)C + [H]	91.8
bromo	CC(=O)CCCBr	CC(=O)[CH]CCBr + [H]	93.1
acetamido	CC(=O)CCCNC(C)=O	CC(=O)[CH]CCNC(C)=O + [H]	91.0

substituent	molecule	product	bond dissociation enthalpy (kcal/mol)
phenyl	C=CC(O)Cc1ccccc1	C=C[CH]O + [CH2]c1ccccc1	60.0
ethynyl	C#CCC(O)C=C	C#C[CH2] + C=C[CH]O	60.9
methyl	C=CC(O)CC	C=C[CH]O + [CH2]C	70.8
H	C=CC(C)O	C=C[CH]O + [CH3]	71.8
methylsulfonyl	C=CC(O)CS(C)(=O)=O	C=C[CH]O + [CH2]S(C)(=O)=O	75.5

substituent	molecule	product	bond dissociation enthalpy (kcal/mol)
methylthio	CSc1cccc(S(=O)(=O)NCBr)c1	CSc1c[c]cc(S(=O)(=O)NCBr)c1 + [H]	113.2
chloro	O=S(=O)(NCBr)c1cccc(Cl)c1	O=S(=O)(NCBr)c1c[c]cc(Cl)c1 + [H]	113.5
methylsulfonyl	CS(=O)(=O)c1cccc(S(=O)(=O)NCBr)c1	CS(=O)(=O)c1c[c]cc(S(=O)(=O)NCBr)c1 + [H]	113.8
methoxy	COc1cccc(S(=O)(=O)NCBr)c1	COc1c[c]cc(S(=O)(=O)NCBr)c1 + [H]	113.2
acetoxy	CC(=O)Oc1cccc(S(=O)(=O)NCBr)c1	CC(=O)Oc1c[c]cc(S(=O)(=O)NCBr)c1 + [H]	113.5